**Isomers (computed, isolated molecules, 298.15 K)**

**C12H13N5O (±0.012 eV)**

isomer,ΔH relative to the lowest isomer listed (eV)
Cc1cc(CCO)nc(/C=N/c2cccnn2)n1,0.000
Cc1cc(CCO)nc(/C=N\c2cccnn2)n1,0.076

**C10H14N4O4 (±0.012 eV)**

isomer,ΔH relative to the lowest isomer listed (eV)
CC(=O)N[C@]1(C(=O)Oc2nn[nH]c2O)CC[C@H]1C,0.000
CC(=O)N[C@]1(C(=O)Oc2nn[nH]c2O)CC[C@@H]1C,0.037

**C13H14N2O (±0.03 eV)**

isomer,ΔH relative to the lowest isomer listed (eV)
C#CCC[C@](N)(C#N)c1ccc(OC)cc1,3.029
C=C[C@H](N)OC/C=C/c1ccc(C#N)cc1,2.290
O/N=C/c1cccc(CCc2ccc[nH]2)c1,2.181
N#CN1CC[C@H](Cc2ccccc2)CC1=O,0.710
N#Cc1ccc([C@H]2CC[C@@H](C(N)=O)C2)cc1,0.000

**C5H4ClNO2 (±0.018 eV)**

isomer,ΔH relative to the lowest isomer listed (eV)
CC(=O)c1coc(Cl)n1,0.000
O/N=C(\Cl)c1ccoc1,1.633
CC(=O)c1nc(Cl)co1,0.052
CC(=O)c1cc(Cl)no1,1.047
CC(=O)c1cc(Cl)on1,1.038
O=Cc1cc(CCl)on1,1.217